# Conformers (computed, isolated molecules, atoms numbered as in the SMILES, hydrogens last, from a machine-learned potential, ±0.004 eV)

## CN[C@]1(OC(=O)[C@H]2CC[C@@H](Sc3cncs3)[C@@H]2C(=O)OC)CS1

conformer: shape | energy above the lowest (eV)
- 1: C1-N2-C3-O4 168°; N2-C3-O4-C5 65°; C3-O4-C5-O6 1°; O4-C5-C7-C8 -156°; C9-C10-S11-C12 173°; hydrogen bond N2-H···O6 2.22 Å | 0.000
- 2: C1-N2-C3-O4 -59°; N2-C3-O4-C5 -69°; C3-O4-C5-O6 1°; O4-C5-C7-C8 -171°; C9-C10-S11-C12 -177° | 0.076
- 3: C1-N2-C3-O4 -70°; N2-C3-O4-C5 -84°; C3-O4-C5-O6 -8°; O4-C5-C7-C8 -79°; C9-C10-S11-C12 60° | 0.127
- 4: C1-N2-C3-O4 52°; N2-C3-O4-C5 65°; C3-O4-C5-O6 0°; O4-C5-C7-C8 -65°; C9-C10-S11-C12 -71° | 0.137
- 5: C1-N2-C3-O4 53°; N2-C3-O4-C5 66°; C3-O4-C5-O6 -1°; O4-C5-C7-C8 56°; C9-C10-S11-C12 -66° | 0.149

## CN[C@]1(OC(=O)C2CNC2)O[C@H](CN)[C@H](NO)[C@]1(NN)C(=O)O

- 1: C1-N2-C3-O4 61°; N2-C3-O4-C5 44°; C3-O4-C5-O6 1°; O4-C5-C7-C8 151°; O11-C12-C13-N14 60°; hydrogen bond N2-H···O6 2.12 Å | 0.000
- 2: C1-N2-C3-O4 50°; N2-C3-O4-C5 61°; C3-O4-C5-O6 13°; O4-C5-C7-C8 142°; O11-C12-C13-N14 174°; hydrogen bond N2-H···O22 2.06 Å | 0.051
- 3: C1-N2-C3-O4 70°; N2-C3-O4-C5 47°; C3-O4-C5-O6 -9°; O4-C5-C7-C8 -52°; O11-C12-C13-N14 151°; hydrogen bond N2-H···O6 1.95 Å; hydrogen bond N14-H···O17 2.10 Å; hydrogen bond N16-H···O22 2.14 Å; hydrogen bond N20-H···O22 2.20 Å; hydrogen bond O23-H···N2 1.65 Å | 0.055
- 4: C1-N2-C3-O4 -26°; N2-C3-O4-C5 -69°; C3-O4-C5-O6 12°; O4-C5-C7-C8 58°; O11-C12-C13-N14 59°; hydrogen bond N16-H···O22 2.01 Å | 0.158
- 5: C1-N2-C3-O4 -39°; N2-C3-O4-C5 -167°; C3-O4-C5-O6 -6°; O4-C5-C7-C8 153°; O11-C12-C13-N14 64°; hydrogen bond N16-H···O22 2.06 Å; hydrogen bond N20-H···O17 1.98 Å | 0.325

## CN[C@]1(OC(=O)C2CNC2)O[C@H](CN)[C@H](NO)[C@@]1(NN)C(=O)O

- 1: C1-N2-C3-O4 52°; N2-C3-O4-C5 53°; C3-O4-C5-O6 2°; O4-C5-C7-C8 -83°; O11-C12-C13-N14 173°; hydrogen bond N19-H···O6 2.05 Å; hydrogen bond N20-H···O17 2.07 Å | 0.000
- 2: C1-N2-C3-O4 63°; N2-C3-O4-C5 52°; C3-O4-C5-O6 6°; O4-C5-C7-C8 97°; O11-C12-C13-N14 62°; hydrogen bond N2-H···O6 2.16 Å; hydrogen bond O17-H···N2 1.97 Å; hydrogen bond N19-H···O6 2.18 Å | 0.035
- 3: C1-N2-C3-O4 61°; N2-C3-O4-C5 49°; C3-O4-C5-O6 -3°; O4-C5-C7-C8 -152°; O11-C12-C13-N14 173°; hydrogen bond N2-H···O6 2.09 Å; hydrogen bond N20-H···N2 2.08 Å | 0.127
- 4: C1-N2-C3-O4 62°; N2-C3-O4-C5 -166°; C3-O4-C5-O6 -10°; O4-C5-C7-C8 -167°; O11-C12-C13-N14 -173°; hydrogen bond O17-H···N14 1.91 Å | 0.258
- 5: C1-N2-C3-O4 -54°; N2-C3-O4-C5 -50°; C3-O4-C5-O6 1°; O4-C5-C7-C8 -57°; O11-C12-C13-N14 -52°; hydrogen bond N2-H···O6 2.19 Å; hydrogen bond N19-H···N14 2.12 Å | 0.281